Relaxed molecules, calculated positions (nm). Atoms in the order of the SMILES, hydrogens last

N#CC/N=C/C=C\c1ccc(Cl)cc1:

atom x y z
N1 -0.1486 0.3290 -0.0316
C2 -0.0380 0.3528 -0.0074
C3 0.1046 0.3750 0.0220
N4 0.1854 0.2555 0.0378
C5 0.1282 0.1412 0.0359
C6 0.2076 0.0208 0.0545
C7 0.1609 -0.1051 0.0454
C8 0.0259 -0.1479 0.0062
C9 -0.0462 -0.0864 -0.0966
C10 -0.1741 -0.1290 -0.1298
C11 -0.2304 -0.2350 -0.0604
Cl12 -0.3898 -0.2886 -0.1010
C13 -0.1601 -0.3001 0.0403
C14 -0.0323 -0.2567 0.0722
H15 0.1472 0.4348 -0.0583
H16 0.1126 0.4344 0.1131
H17 0.0203 0.1304 0.0235
H18 0.3109 0.0373 0.0820
H19 0.2291 -0.1852 0.0716
H20 -0.0012 -0.0061 -0.1534
H21 -0.2294 -0.0809 -0.2091
H22 -0.2052 -0.3833 0.0924
H23 0.0229 -0.3071 0.1504

FC(F)(F)CSSCBr:

atom x y z
F1 0.0256 -0.1836 0.1609
C2 0.0406 -0.2179 0.0329
F3 -0.0470 -0.3159 0.0070
F4 0.1631 -0.2694 0.0189
C5 0.0172 -0.1022 -0.0610
S6 0.1321 0.0353 -0.0354
S7 0.0433 0.1434 0.1118
C8 -0.0479 0.2659 0.0187
Br9 -0.2073 0.1986 -0.0713
H10 -0.0852 -0.0675 -0.0512
H11 0.0333 -0.1380 -0.1626
H12 -0.0817 0.3409 0.0897
H13 0.0139 0.3103 -0.0585

C=C(/C=C\C(=O)O)Cc1ccccc1:

atom x y z
C1 -0.2592 0.0490 0.1915
C2 -0.1362 0.0627 0.1393
C3 -0.0233 0.0260 0.2254
C4 0.1092 0.0454 0.2141
C5 0.1823 0.1247 0.1133
O6 0.1458 0.2264 0.0596
O7 0.3045 0.0718 0.0915
C8 -0.1188 0.1052 -0.0041
C9 -0.0501 0.0008 -0.0894
C10 0.0491 0.0375 -0.1801
C11 0.1096 -0.0576 -0.2618
C12 0.0718 -0.1910 -0.2534
C13 -0.0269 -0.2287 -0.1629
C14 -0.0872 -0.1335 -0.0816
H15 -0.3475 0.0727 0.1338
H16 -0.2736 0.0151 0.2933
H17 -0.0533 -0.0307 0.3128
H18 0.1734 -0.0009 0.2878
H19 0.3476 0.1296 0.0272
H20 -0.2181 0.1245 -0.0451
H21 -0.0625 0.1981 -0.0093
H22 0.0794 0.1412 -0.1860
H23 0.1862 -0.0273 -0.3318
H24 0.1188 -0.2650 -0.3167
H25 -0.0571 -0.3323 -0.1558
H26 -0.1638 -0.1635 -0.0113

CC#CC[C@H](O)NC(C)=O:

atom x y z
C1 -0.2050 0.2938 -0.1201
C2 -0.1706 0.1519 -0.1209
C3 -0.1435 0.0343 -0.1238
C4 -0.1075 -0.1073 -0.1227
C5 0.0341 -0.1313 -0.0732
O6 0.0525 -0.2697 -0.0674
N7 0.0514 -0.0704 0.0575
C8 0.1695 -0.0839 0.1223
C9 0.1853 -0.0067 0.2505
O10 0.2584 -0.1557 0.0782
H11 -0.3014 0.3098 -0.0723
H12 -0.2104 0.3325 -0.2216
H13 -0.1302 0.3513 -0.0659
H14 -0.1752 -0.1634 -0.0581
H15 -0.1153 -0.1497 -0.2226
H16 0.1069 -0.0864 -0.1415
H17 0.1423 -0.2818 -0.0338
H18 -0.0167 -0.0038 0.0896
H19 0.2577 0.0728 0.2339
H20 0.2256 -0.0731 0.3265
H21 0.0920 0.0368 0.2854